Reaction thermochemistry (calculated, isolated molecules, 298.15 K, from a machine-learned potential, ±0.02 eV)

reaction,type,reaction enthalpy (eV)
CCCSSC + [H][H] (hydrogen) → CCCS + CS (methanethiol),cleavage of the disulfide with hydrogen,-0.187
CCCSSC + ClCl (chlorine) → CSSCC(C)Cl + Cl (hydrogen chloride),chlorination of a saturated carbon,-1.374
CCCSSC + ClCl (chlorine) → CCC(Cl)SSC + Cl (hydrogen chloride),chlorination of a saturated carbon,-1.285
CCCSSC + C (methane) → CC (ethane) + CCSSC,exchange of groups with methane,0.120
CC(O)(O)[N+](=O)[O-] + 3 [H][H] (hydrogen) → CC(N)(O)O + 2 O (water),reduction of the nitro group with hydrogen,-4.729
CC(O)(O)[N+](=O)[O-] + C (methane) → CC (ethane) + O=[N+]([O-])C(O)O,exchange of groups with methane,0.440
CC(O)(O)[N+](=O)[O-] + ClCl (chlorine) → O=[N+]([O-])C(O)(O)CCl + Cl (hydrogen chloride),chlorination of a saturated carbon,-1.073
CC(O)(O)[N+](=O)[O-] → C=C(O)[N+](=O)[O-] + O (water),loss of water,0.851
CC(=O)OCCCF + C (methane) → CCCF + COC(C)=O (methyl acetate),exchange of groups with methane,0.223
CC(=O)OCCCF + ClCl (chlorine) → CC(=O)OCC(Cl)CF + Cl (hydrogen chloride),chlorination of a saturated carbon,-1.220
CC(=O)OCCCF + O (water) → CC(=O)O (acetic acid) + OCCCF,hydrolysis of the C(=O)-O bond,0.174
CC(=O)OCCCF + ClCl (chlorine) → CC(=O)OC(Cl)CCF + Cl (hydrogen chloride),chlorination of a saturated carbon,-1.311
CSC1COCCC1O → CSC1=CCCOC1 + O (water),loss of water,0.491
CSC1COCCC1O + OO (hydrogen peroxide) → CS(=O)C1COCCC1O + O (water),oxidation of the sulfur atom with hydrogen peroxide,-2.283
CSC1COCCC1O → CSC1COCCC1=O + [H][H] (hydrogen),loss of hydrogen from the alcohol,0.748
CSC1COCCC1O + ClCl (chlorine) → OC1CCOCC1SCCl + Cl (hydrogen chloride),chlorination of a saturated carbon,-1.175